# Conformers, calculated (gas phase, atoms numbered as in the SMILES, hydrogens last, from a machine-learned potential, ±0.004 eV)

## COC(=O)/C=C/C(=O)OCO

{"conformer": "1", "shape": "C1-O2-C3-O4 0°; O2-C3-C5-C6 180°; C5-C6-C7-O8 1°; C6-C7-O9-C10 179°; C7-O9-C10-O11 68°; hydrogen bond O11-H···O8 2.22 Å", "delta_e_ev": 0.000}
{"conformer": "2", "shape": "C1-O2-C3-O4 0°; O2-C3-C5-C6 -179°; C5-C6-C7-O8 -176°; C6-C7-O9-C10 179°; C7-O9-C10-O11 68°; hydrogen bond O11-H···O8 2.22 Å", "delta_e_ev": 0.018}
{"conformer": "3", "shape": "C1-O2-C3-O4 0°; O2-C3-C5-C6 0°; C5-C6-C7-O8 177°; C6-C7-O9-C10 -180°; C7-O9-C10-O11 -68°; hydrogen bond O11-H···O8 2.23 Å", "delta_e_ev": 0.039}

## COC(=O)/C=C/C(=O)OCOC(F)(F)F

{"conformer": "1", "shape": "C1-O2-C3-O4 0°; O2-C3-C5-C6 -180°; C5-C6-C7-O8 0°; C6-C7-O9-C10 -178°; C7-O9-C10-O11 83°", "delta_e_ev": 0.000}
{"conformer": "2", "shape": "C1-O2-C3-O4 0°; O2-C3-C5-C6 179°; C5-C6-C7-O8 -176°; C6-C7-O9-C10 -177°; C7-O9-C10-O11 83°", "delta_e_ev": 0.012}
{"conformer": "3", "shape": "C1-O2-C3-O4 0°; O2-C3-C5-C6 179°; C5-C6-C7-O8 175°; C6-C7-O9-C10 176°; C7-O9-C10-O11 -83°", "delta_e_ev": 0.012}
{"conformer": "4", "shape": "C1-O2-C3-O4 0°; O2-C3-C5-C6 0°; C5-C6-C7-O8 1°; C6-C7-O9-C10 -178°; C7-O9-C10-O11 82°", "delta_e_ev": 0.027}
{"conformer": "5", "shape": "C1-O2-C3-O4 0°; O2-C3-C5-C6 0°; C5-C6-C7-O8 0°; C6-C7-O9-C10 180°; C7-O9-C10-O11 -179°", "delta_e_ev": 0.073}